Bonds broken and formed, calculated (isolated molecules, 298.15 K, bond dissociation enthalpies in kJ/mol, ±1.9 kJ/mol):

CC(=N)N + O → CO + N=CN
Broken: C-C in CC(=N)N 379, O-H in O 496
Formed: C-O in CO 384, C-H in N=CN 410
ΔH = 875 - 794 = 81 kJ/mol

CCOC(=O)C(O)CN + O → NCC(O)O + CCOC=O
Broken: C-C in CCOC(=O)C(O)CN 371, O-H in O 496
Formed: C-O in NCC(O)O 418, C-H in CCOC=O 414
ΔH = 867 - 832 = 35 kJ/mol